Geometry, calculated (gas phase, Å, at the energy minimum)

C[S@@](=O)[C@@H](O)CC(=O)COc1ccccc1, C11H14O4S

Rotational constants (GHz): 1.081, 0.223, 0.216

30
C[S@@](=O)[C@@H](O)CC(=O)COc1ccccc1 C11H14O4S
C 2.4919 1.5221 -2.3169
C -0.4672 -1.3411 -1.5430
H 0.4391 4.0364 -3.2629
H -2.1664 -0.7751 4.5424
H -0.6722 -1.7539 4.7625
O -2.9258 -1.6010 2.0262
C -0.5387 -0.2446 0.7964
H -1.5699 -0.0270 0.5177
C 0.0071 -1.3265 -0.1002
H 1.1746 -1.5523 2.1144
H -0.8443 0.2426 2.8630
C -0.4641 -0.5918 2.2727
H 3.5384 1.2933 -2.1741
O -0.8237 -0.0663 -2.0241
H -1.3821 -1.9342 -1.5696
H 2.8506 3.5402 -2.9467
C 0.1950 0.8211 -2.2456
H 0.0434 0.6622 0.6069
C 1.5430 0.5312 -2.0600
H -1.2557 2.2817 -2.8104
O 0.8113 -0.9125 2.7430
H -2.2787 -2.5390 4.7954
C -0.2014 2.0866 -2.6776
H 0.2847 -1.8278 -2.1649
C 0.7530 3.0582 -2.9272
S -1.6109 -2.0029 2.5956
O 0.7731 -2.1845 0.2936
H 1.8739 -0.4405 -1.7248
C -1.6858 -1.7361 4.3667
C 2.1079 2.7815 -2.7487

C[S@@](=O)[C@H](O)CC(=O)COc1ccccc1, C11H14O4S

Rotational constants (GHz): 0.718, 0.320, 0.271

30
C[S@@](=O)[C@H](O)CC(=O)COc1ccccc1 C11H14O4S
H -1.9768 -2.9447 -3.1765
C 1.4598 2.7941 0.9368
H -3.1980 -0.1186 -0.8900
C 0.0044 -1.2308 1.4674
H -3.2523 -2.6488 -1.9572
H 2.0089 -0.4491 0.0520
O 0.1829 -2.3961 1.1844
H 1.0723 3.3697 1.7650
H -0.9317 0.4614 0.5419
O 0.9927 0.8932 2.2133
C -2.1934 -2.8395 -2.1167
H -1.8595 -3.7221 -1.5735
O -1.8297 -0.2272 -2.2278
C -2.1052 -1.3014 0.1179
O -3.3387 -0.7081 -0.1221
C 1.4899 1.4041 1.0426
H 1.8961 4.4831 -0.2933
H 0.7367 -0.7072 3.3869
C 2.4412 1.2611 -1.1589
H 2.8138 0.6551 -1.9723
C 1.9803 0.6289 -0.0032
C 1.9232 3.4054 -0.2162
H -2.2439 -2.3082 0.5056
H 2.0012 -0.9299 2.1706
H -1.7892 -0.1819 1.9188
C 1.0116 -0.5080 2.3509
H 2.7718 3.1208 -2.1732
S -1.2629 -1.4245 -1.5307
C -1.2222 -0.4722 1.0305
C 2.4168 2.6415 -1.2729

C[S@@](=O)[C@@H](O)CC(=O)CS(C)(=O)=O, C6H12O5S2

Rotational constants (GHz): 1.352, 0.321, 0.305

25
C[S@@](=O)[C@@H](O)CC(=O)CS(C)(=O)=O C6H12O5S2
O 0.1659 -2.2647 -0.1111
H 1.1818 2.3406 4.1646
C 0.6049 0.2763 1.1938
H -0.6887 1.2241 0.0920
H 0.7976 0.6053 3.9977
H -3.3217 -0.2283 -1.8507
C 1.3239 -0.1771 -0.0635
C 0.7286 1.5852 3.5286
C -2.4552 -0.8549 -1.6515
H -2.6055 -1.8525 -2.0543
S -1.1201 -0.0871 -2.5046
H -0.3018 1.8457 3.2968
O -0.6715 0.8025 0.9631
H 1.4543 0.6615 -0.7477
C 0.2611 -1.1795 -2.2099
C 0.5624 -1.3027 -0.7264
S 1.6685 1.5370 2.0036
O 2.9533 0.8505 2.2967
H 0.5153 -0.5534 1.8963
H -2.2347 -0.8805 -0.5873
H 0.0077 -2.1500 -2.6290
O -1.3885 -0.0929 -3.9072
O -0.8288 1.1624 -1.8457
H 1.0794 -0.7203 -2.7654
H 2.3118 -0.5471 0.2209

C[S@@](=O)[C@@H](O)CC(=O)Cc1ccco1, C9H12O4S

Rotational constants (GHz): 1.303, 0.315, 0.292

26
C[S@@](=O)[C@@H](O)CC(=O)Cc1ccco1 C9H12O4S
H -4.6714 -0.1169 1.1963
H 0.8679 0.4520 -2.4809
C -1.5702 0.0092 1.8898
C 0.0913 -1.1919 0.4655
C -0.3106 -0.7730 1.8647
C 1.0082 -0.3166 -1.7197
H 0.4939 -0.1398 2.2461
H 3.0706 1.2055 -2.9657
O 2.5320 1.3309 -0.2657
C -1.8768 1.2864 2.2270
S 2.6574 0.0188 -0.9590
O 1.0352 -1.5613 -2.3485
C -0.0431 -0.1626 -0.6344
H 0.0108 0.8418 -0.2161
H -0.3711 -1.6685 2.4811
O -2.6846 -0.6399 1.4437
O 0.5184 -2.3080 0.2431
H 3.3462 -0.5633 -3.1543
H -1.1876 2.0238 2.5990
H -3.8790 2.3219 2.1377
C -3.2798 1.4432 1.9816
H 0.9494 -2.2191 -1.6419
C -3.7125 0.2506 1.5101
H -1.0355 -0.2820 -1.0774
C 3.4928 0.3072 -2.5180
H 4.5480 0.4517 -2.3044

C[S@@](=O)[C@H](O)CC(=O)Cc1ccco1, C9H12O4S

Rotational constants (GHz): 1.316, 0.338, 0.314

26
C[S@@](=O)[C@H](O)CC(=O)Cc1ccco1 C9H12O4S
O 2.9539 -0.6150 -0.3540
H 2.8448 -2.9585 -2.1728
H 2.8895 -3.0593 -0.3874
S 0.8451 -2.1590 -1.1717
H 1.9167 -4.2345 -1.3344
O 1.5019 0.0773 1.7960
H 1.1312 1.4413 -0.5448
H -0.8048 0.2907 2.6806
C -2.8961 1.1048 0.2478
H 1.9644 -0.2751 -2.0822
H -2.1340 4.2999 0.4748
H -1.2521 -0.8262 1.3787
C -0.8668 0.1702 1.5999
H 2.7520 -0.4438 0.5825
C -3.2517 2.4513 -0.0910
C 0.5449 0.1974 1.0556
C 0.7456 0.4258 -0.4334
H -3.4183 0.2006 -0.0110
C 1.7538 -0.5453 -1.0451
C 2.2834 -3.2135 -1.2750
H -4.1021 2.7836 -0.6584
C -1.7553 1.1805 0.9781
C -2.2954 3.2384 0.4550
H -0.2047 0.3704 -0.9641
O 0.2251 -2.3862 0.1662
O -1.3709 2.4841 1.1101

C[S@@](=O)CC(=O)C[C@@H](N)O, C5H11NO3S

Rotational constants (GHz): 1.889, 0.788, 0.638

21
C[S@@](=O)CC(=O)C[C@@H](N)O C5H11NO3S
H 2.0178 1.3540 0.9302
H -1.7165 0.5206 -3.1879
N -2.1531 -0.0281 -2.4567
C -1.2128 -0.2322 -1.3910
H -1.8187 1.6419 -0.5235
H 1.4670 -1.6458 3.2887
H -2.3839 -0.9234 -2.8673
C 1.3992 0.6479 0.3752
C -0.8914 1.1333 -0.7743
S 1.7663 -0.9881 1.0803
H -0.3481 1.7113 -1.5276
O -0.5189 1.3561 1.5653
H 0.2244 -0.4418 2.8151
H -1.6861 -0.8667 -0.6388
C -0.0611 1.0629 0.4810
C 1.2765 -0.7065 2.7757
H 1.8899 0.0874 3.1974
H 1.7317 0.5827 -0.6581
O -0.0300 -0.8620 -1.8563
H 0.2801 -1.4540 -1.1518
O 0.7677 -1.9493 0.5246